Heats of reaction, calculated (isolated molecules, 298.15 K, ±3 kJ/mol)

reaction	type	heat of reaction (kJ/mol)
CC1([N+](=O)[O-])OCCO1 + 3 [H][H] -> CC1(N)OCCO1 + 2 O	reduction of the nitro group with hydrogen	-452.7
CC1([N+](=O)[O-])OCCO1 + ClCl -> CC1([N+](=O)[O-])OCC(Cl)O1 + Cl	chlorination of a saturated carbon	-127.2